# Computed vibrations (isolated molecules, harmonic)

## COC(=O)C[Si@](C)(c1nnon1)[C@H](NO)B(O)O, C6H13BN4O6Si

Harmonic vibrations (cm^-1): 21, 36, 47, 59, 66, 70, 107, 114, 126, 131, 140, 148, 162, 172, 182, 201, 209, 245, 273, 300, 315, 344, 364, 397, 426, 454, 496, 549, 596, 606, 660, 674, 688, 695, 718, 736, 748, 773, 780, 828, 846, 880, 913, 925, 938, 1020, 1036, 1039, 1041, 1052, 1059, 1102, 1135, 1158, 1172, 1186, 1199, 1225, 1265, 1295, 1326, 1370, 1380, 1430, 1439, 1453, 1463, 1466, 1481, 1495, 1497, 1507, 1521, 1751, 3010, 3037, 3064, 3068, 3126, 3128, 3134, 3155, 3184, 3476, 3773, 3837, 3851
Zero-point energy: 142.3 kcal/mol
Entropy at 298.15 K (vibrations below 60 cm^-1 counted as 60): 624.8 J/(mol K)
Rotational constants (GHz): 0.468, 0.335, 0.276

## COC(=O)C[Si@](COC(F)(F)F)(N[C@H]1CCCCCN1)[C@@H](O)F, C12H22F4N2O4Si

Harmonic vibrations (cm^-1): 17, 21, 27, 41, 48, 52, 67, 81, 88, 102, 116, 123, 129, 159, 160, 178, 186, 199, 213, 230, 252, 257, 294, 303, 328, 346, 365, 402, 424, 430, 438, 439, 458, 503, 536, 568, 590, 603, 617, 624, 670, 688, 709, 741, 750, 775, 791, 806, 819, 834, 844, 879, 881, 887, 901, 920, 938, 967, 992, 1009, 1045, 1047, 1059, 1077, 1108, 1123, 1127, 1140, 1162, 1168, 1172, 1187, 1192, 1216, 1224, 1235, 1252, 1259, 1263, 1290, 1299, 1303, 1306, 1314, 1335, 1349, 1355, 1370, 1388, 1394, 1397, 1408, 1419, 1446, 1455, 1475, 1478, 1485, 1489, 1494, 1496, 1497, 1502, 1507, 1512, 1582, 1770, 3012, 3014, 3018, 3024, 3038, 3041, 3058, 3066, 3067, 3070, 3072, 3073, 3077, 3080, 3090, 3098, 3137, 3155, 3180, 3226, 3513, 3570
Zero-point energy: 226.8 kcal/mol
Entropy at 298.15 K (vibrations below 60 cm^-1 counted as 60): 709.4 J/(mol K)
Rotational constants (GHz): 0.286, 0.144, 0.119